## Enthalpies of isomers of C10H15FO, computed (isolated molecules, 298.15 K, ±0.2 kcal/mol)

| isomer | enthalpy above the lowest of these (kcal/mol) |
| --- | --- |
| C=C[C@@H](CF)C[C@H](C=C)C(C)=O | 0.0 |
| C=C[C@@H](CF)C[C@@H](C=C)C(C)=O | 0.6 |